# Calculated reaction enthalpies from bond strengths (gas phase, 298.15 K, bond dissociation enthalpies in kcal/mol, ±0.6 kcal/mol)

CSc1cccc(C(=O)CBr)c1 + [H][H] (hydrogen) → O=CCBr + CSc1ccccc1 (methylthiobenzene)
Broken: C-C in CSc1cccc(C(=O)CBr)c1 97.4, H-H in [H][H] (hydrogen) 104.1
Formed: C-H in O=CCBr 88.7, C-H in CSc1ccccc1 (methylthiobenzene) 111.5
ΔH = 201.5 - 200.2 = 1.3 kcal/mol

CC(=O)c1ccc2cccc(CO)c2c1 + O (water) → CC(=O)O (acetic acid) + OCc1cccc2ccccc12 (1-hydroxymethylnaphthalene)
Broken: C-C in CC(=O)c1ccc2cccc(CO)c2c1 98.7, O-H in O (water) 118.6
Formed: C-O in CC(=O)O (acetic acid) 109.3, C-H in OCc1cccc2ccccc12 (1-hydroxymethylnaphthalene) 112.6
ΔH = 217.3 - 221.9 = -4.6 kcal/mol